Bond dissociation enthalpies of NN=C[N+](=O)[O-], calculated (gas phase, 298.15 K, machine-learned potential, ±0.018 eV)

bond: radicals formed; bond dissociation enthalpy (eV)
C-H: NN=[C][N+](=O)[O-] + hydrogen atom ([H]); 4.892
N-H: [NH]N=C[N+](=O)[O-] + hydrogen atom ([H]); 4.177
N-N: amino radical ([NH2]) + [N]=C[N+](=O)[O-]; 3.191
C-N: [CH]=NN + O=[N+][O-]; 2.792